Computed enthalpies of homolysis (isolated molecules, 298.15 K, some bonds left out, from a machine-learned potential, ±0.5 kcal/mol)

CC(=O)OCNCS:

bond: radicals formed, enthalpy of homolysis (kcal/mol)
C-S: [CH2]NCOC(C)=O + [SH] (sulfanyl radical), 68.2
C-N: CC(=O)OC[NH] + [CH2]S, 81.0
C-O: CC([O])=O + [CH2]NCS, 85.7
S-H: CC(=O)OCNC[S] + [H] (hydrogen atom), 86.1
C-N: [CH2]OC(C)=O + [NH]CS, 87.6
C-H: CC(=O)OCN[CH]S + [H] (hydrogen atom), 90.0
C-C: [CH3] (methyl radical) + O=[C]OCNCS, 93.4
C-H: CC(=O)O[CH]NCS + [H] (hydrogen atom), 96.7
C-H: [CH2]C(=O)OCNCS + [H] (hydrogen atom), 99.3
N-H: CC(=O)OC[N]CS + [H] (hydrogen atom), 99.7
C-O: C[C]=O (acetyl radical) + [O]CNCS, 100.4

CN=CN:

C-N: [CH3] (methyl radical) + [N]=CN, 79.3
C-H: [CH2]N=CN + [H] (hydrogen atom), 88.9
C-N: [CH]=NC + [NH2] (amino radical), 96.9
N-H: CN=C[NH] + [H] (hydrogen atom), 97.2
C-H: CN=[C]N + [H] (hydrogen atom), 98.9

C=CC(O)=CC(=O)COC:

C-O: [CH2]C(=O)C=C(O)C=C + C[O] (methoxy radical), 78.1
C-C: C=CC(O)=C[C]=O + [CH2]OC, 83.7
C-O: C=CC(O)=CC(=O)C[O] + [CH3] (methyl radical), 83.8
C-H: C=CC(O)=CC(=O)[CH]OC + [H] (hydrogen atom), 84.2
C-H: [CH2]OCC(=O)C=C(O)C=C + [H] (hydrogen atom), 96.8
O-H: C=CC([O])=CC(=O)COC + [H] (hydrogen atom), 97.5
C-H: C=[C]C(O)=CC(=O)COC + [H] (hydrogen atom), 106.3
C-C: [CH]=C(O)C=C + COC[C]=O, 109.9
C-H: [CH]=CC(O)=CC(=O)COC + [H] (hydrogen atom), 112.6
C-O: C=C[C]=CC(=O)COC + [OH] (hydroxyl radical), 113.8
C-H: C=CC(O)=[C]C(=O)COC + [H] (hydrogen atom), 117.5

NCC(=O)NO:

N-O: [NH]C(=O)CN + [OH] (hydroxyl radical), 71.6
C-N: NC[C]=O + [NH]O, 78.8
O-H: NCC(=O)N[O] + [H] (hydrogen atom), 79.6
C-H: N[CH]C(=O)NO + [H] (hydrogen atom), 83.2
C-N: [NH2] (amino radical) + [CH2]C(=O)NO, 83.4
N-H: NCC(=O)[N]O + [H] (hydrogen atom), 86.7
N-H: [NH]CC(=O)NO + [H] (hydrogen atom), 100.4

COC(=O)CC(N)C(=O)NCC(=O)O:

C-C: [CH2]C(=O)OC + N[CH]C(=O)NCC(=O)O, 75.1
C-C: COC(=O)C[CH]N + O=[C]NCC(=O)O, 83.4
C-H: COC(=O)CC(N)C(=O)N[CH]C(=O)O + [H] (hydrogen atom), 83.6
C-H: COC(=O)C[C](N)C(=O)NCC(=O)O + [H] (hydrogen atom), 84.4
C-N: COC(=O)C[CH]C(=O)NCC(=O)O + [NH2] (amino radical), 84.6
C-C: [CH2]NC(=O)C(N)CC(=O)OC + O=[C]O, 85.7
C-O: [CH3] (methyl radical) + NC(CC([O])=O)C(=O)NCC(=O)O, 88.7
C-N: COC(=O)CC(N)C([NH])=O + [CH2]C(=O)O, 94.2
C-H: COC(=O)[CH]C(N)C(=O)NCC(=O)O + [H] (hydrogen atom), 94.7
C-C: CO[C]=O + [CH2]C(N)C(=O)NCC(=O)O, 95.7
C-N: COC(=O)CC(N)[C]=O + [NH]CC(=O)O, 99.6
C-H: [CH2]OC(=O)CC(N)C(=O)NCC(=O)O + [H] (hydrogen atom), 100.4
N-H: COC(=O)CC([NH])C(=O)NCC(=O)O + [H] (hydrogen atom), 100.9
C-O: C[O] (methoxy radical) + NC(C[C]=O)C(=O)NCC(=O)O, 101.0
O-H: COC(=O)CC(N)C(=O)NCC([O])=O + [H] (hydrogen atom), 110.0
C-O: COC(=O)CC(N)C(=O)NC[C]=O + [OH] (hydroxyl radical), 110.2
N-H: COC(=O)CC(N)C(=O)[N]CC(=O)O + [H] (hydrogen atom), 111.9

C#Cc1cc(Br)ccc1OC(C)=O:

C-O: C#Cc1cc(Br)ccc1[O] + C[C]=O (acetyl radical), 75.2
C-Br: C#Cc1c[c]ccc1OC(C)=O + [Br] (bromine atom), 82.0
C-C: C#Cc1cc(Br)ccc1O[C]=O + [CH3] (methyl radical), 94.5
C-H: C#Cc1cc(Br)ccc1OC([CH2])=O + [H] (hydrogen atom), 98.8
C-O: C#Cc1[c]ccc(Br)c1 + CC([O])=O, 101.3
C-H: C#Cc1cc(Br)[c]cc1OC(C)=O + [H] (hydrogen atom), 114.5
C-H: C#Cc1cc(Br)c[c]c1OC(C)=O + [H] (hydrogen atom), 115.1
C-H: C#Cc1[c]c(Br)ccc1OC(C)=O + [H] (hydrogen atom), 115.4
C-H: [C]#Cc1cc(Br)ccc1OC(C)=O + [H] (hydrogen atom), 131.1
C-C: [C]#C + CC(=O)Oc1[c]cc(Br)cc1, 141.4

OCc1ccnnn1:

C-H: O[CH]c1ccnnn1 + [H] (hydrogen atom), 78.7
C-O: [OH] (hydroxyl radical) + [CH2]c1ccnnn1, 84.3
C-C: [CH2]O + [c]1ccnnn1, 97.3
O-H: [O]Cc1ccnnn1 + [H] (hydrogen atom), 106.0
C-H: OCc1c[c]nnn1 + [H] (hydrogen atom), 107.9
C-H: OCc1[c]cnnn1 + [H] (hydrogen atom), 111.3